Vibrations (calculated, gas phase, harmonic)

FCc1ccc(C(F)(F)F)o1, C6H4F4O

Harmonic vibrations (cm^-1): 42, 45, 118, 120, 213, 220, 314, 391, 409, 494, 549, 599, 620, 703, 715, 754, 818, 881, 952, 987, 1031, 1055, 1105, 1131, 1188, 1220, 1238, 1258, 1261, 1351, 1386, 1451, 1519, 1624, 1668, 3060, 3108, 3275, 3287
Zero-point energy: 252 kJ/mol
Entropy at 298.15 K (vibrations below 60 cm^-1 counted as 60): 410.2 J/(mol K)
Rotational constants (GHz): 2.904, 0.563, 0.515

FCc1ccc([C@@H]2CO2)o1, C7H7FO2

Harmonic vibrations (cm^-1): 45, 71, 120, 152, 181, 280, 376, 441, 450, 638, 662, 695, 762, 816, 869, 872, 894, 961, 983, 996, 1031, 1034, 1049, 1099, 1160, 1173, 1228, 1241, 1260, 1273, 1298, 1385, 1409, 1456, 1502, 1526, 1615, 1660, 3077, 3116, 3136, 3149, 3217, 3260, 3278
Zero-point energy: 340 kJ/mol
Entropy at 298.15 K (vibrations below 60 cm^-1 counted as 60): 394.3 J/(mol K)
Rotational constants (GHz): 3.668, 0.694, 0.630

FCc1ccc(S)o1, C5H5FOS

Harmonic vibrations (cm^-1): 46, 153, 161, 176, 267, 281, 418, 537, 613, 629, 717, 813, 869, 946, 964, 988, 1028, 1054, 1102, 1151, 1222, 1248, 1259, 1357, 1443, 1519, 1558, 1651, 2674, 3056, 3104, 3268, 3281
Zero-point energy: 237 kJ/mol
Entropy at 298.15 K (vibrations below 60 cm^-1 counted as 60): 369.2 J/(mol K)
Rotational constants (GHz): 5.899, 0.854, 0.753